Bond strengths, computed (gas phase, 298.15 K, some bonds left out, ±2 kJ/mol)

**OCCC1Cc2ccncc2CO1**

bond: radicals formed; bond dissociation enthalpy (kJ/mol)
C-H: OCCC1Cc2ccncc2[CH]O1 + [H]; 347.0
C-H: OCCC1[CH]c2ccncc2CO1 + [H]; 371.9
C-C: [CH2]O + [CH2]C1Cc2ccncc2CO1; 373.8
C-C: [CH2]CO + [CH]1Cc2ccncc2CO1; 380.7
C-H: O[CH]CC1Cc2ccncc2CO1 + [H]; 390.9
C-H: OCC[C]1Cc2ccncc2CO1 + [H]; 402.4
C-O: [OH] + [CH2]CC1Cc2ccncc2CO1; 402.4
C-H: OC[CH]C1Cc2ccncc2CO1 + [H]; 422.8
O-H: [O]CCC1Cc2ccncc2CO1 + [H]; 442.1
C-H: OCCC1Cc2ccn[c]c2CO1 + [H]; 446.1
C-H: OCCC1Cc2c[c]ncc2CO1 + [H]; 450.7
C-H: OCCC1Cc2[c]cncc2CO1 + [H]; 473.3

**OCCC1NC1CO**

C-C: [CH2]O + [CH2]C1NC1CO; 351.1
C-O: [CH2]C1NC1CCO + [OH]; 380.7
C-H: O[CH]CC1NC1CO + [H]; 386.0
C-H: O[CH]C1NC1CCO + [H]; 386.9
C-C: OCCC1[CH]N1 + [CH2]O; 390.2
C-O: [OH] + [CH2]CC1NC1CO; 397.8
N-H: OCCC1[N]C1CO + [H]; 398.6
C-C: [CH2]CO + OCC1[CH]N1; 408.9
C-H: OC[CH]C1NC1CO + [H]; 410.0
C-H: OCC[C]1NC1CO + [H]; 433.7
C-H: OCCC1N[C]1CO + [H]; 438.0
O-H: [O]CC1NC1CCO + [H]; 439.6
O-H: [O]CCC1NC1CO + [H]; 442.0

**OCCC1NCCCO1**

C-C: [CH2]CO + [CH]1NCCCO1; 375.6
C-C: [CH2]O + [CH2]C1NCCCO1; 376.2
C-H: O[CH]CC1NCCCO1 + [H]; 391.2
C-H: OCCC1N[CH]CCO1 + [H]; 399.5
C-H: OCC[C]1NCCCO1 + [H]; 400.5
C-O: [OH] + [CH2]CC1NCCCO1; 402.7
C-H: OCCC1NCC[CH]O1 + [H]; 403.3
N-H: OCCC1[N]CCCO1 + [H]; 414.9
C-H: OCCC1NC[CH]CO1 + [H]; 422.8
C-H: OC[CH]C1NCCCO1 + [H]; 423.8
O-H: [O]CCC1NCCCO1 + [H]; 445.3

**OCCC1NCCN1**

C-C: [CH2]CO + [CH]1NCCN1; 365.1
C-C: [CH2]O + [CH2]C1NCCN1; 376.9
C-H: OCC[C]1NCCN1 + [H]; 382.3
N-H: OCCC1[N]CCN1 + [H]; 385.2
C-H: O[CH]CC1NCCN1 + [H]; 389.5
C-O: [OH] + [CH2]CC1NCCN1; 406.6
C-H: OC[CH]C1NCCN1 + [H]; 422.9
O-H: [O]CCC1NCCN1 + [H]; 452.8

**OCCCN(c1cccnc1)C12CCSC1CCSC2**

C-N: OCCC[N]c1cccnc1 + C1CC2SCC[C]2CS1; 250.8
C-N: [CH2]CCO + c1cncc([N]C23CCSC2CCSC3)c1; 284.4
C-C: [CH2]CO + [CH2]N(c1cccnc1)C12CCSC1CCSC2; 335.3
C-H: OCCCN(c1cccnc1)C12CCS[C]1CCSC2 + [H]; 363.3
C-H: OCCCN(c1cccnc1)C12[CH]SCCC1SCC2 + [H]; 371.1
C-N: OCCC[N]C12CCSC1CCSC2 + [c]1cccnc1; 371.3
C-H: OCC[CH]N(c1cccnc1)C12CCSC1CCSC2 + [H]; 375.4
C-H: OCCCN(c1cccnc1)C12CCSC1C[CH]SC2 + [H]; 378.1
C-H: OCCCN(c1cccnc1)C12C[CH]SC1CCSC2 + [H]; 379.1
C-H: O[CH]CCN(c1cccnc1)C12CCSC1CCSC2 + [H]; 389.1
C-H: OCCCN(c1cccnc1)C12[CH]CSC1CCSC2 + [H]; 396.0
C-O: [OH] + [CH2]CCN(c1cccnc1)C12CCSC1CCSC2; 396.1
C-H: OCCCN(c1cccnc1)C12CCSC1[CH]CSC2 + [H]; 408.1
C-H: OC[CH]CN(c1cccnc1)C12CCSC1CCSC2 + [H]; 412.9
O-H: [O]CCCN(c1cccnc1)C12CCSC1CCSC2 + [H]; 424.7
C-H: OCCCN(c1[c]nccc1)C12CCSC1CCSC2 + [H]; 430.9
C-H: OCCCN(c1[c]ccnc1)C12CCSC1CCSC2 + [H]; 449.0
C-H: OCCCN(c1cc[c]nc1)C12CCSC1CCSC2 + [H]; 451.3
C-H: OCCCN(c1c[c]cnc1)C12CCSC1CCSC2 + [H]; 471.4

**OCCN(CO)c1cnsn1**

C-N: OCC[N]c1cnsn1 + [CH2]O; 329.2
C-N: [CH2]CO + OC[N]c1cnsn1; 339.3
C-C: [CH2]O + [CH2]N(CO)c1cnsn1; 348.7
C-H: O[CH]CN(CO)c1cnsn1 + [H]; 392.4
C-O: [CH2]N(CCO)c1cnsn1 + [OH]; 393.1
C-H: O[CH]N(CCO)c1cnsn1 + [H]; 400.3
C-H: OC[CH]N(CO)c1cnsn1 + [H]; 407.5
C-O: [OH] + [CH2]CN(CO)c1cnsn1; 410.5
C-N: OCC[N]CO + [c]1cnsn1; 438.9
O-H: [O]CCN(CO)c1cnsn1 + [H]; 443.6
O-H: [O]CN(CCO)c1cnsn1 + [H]; 459.6
C-H: OCCN(CO)c1[c]nsn1 + [H]; 468.3

**OCCN(Cc1ccccc1)c1oncc1F**

C-N: OCC[N]c1oncc1F + [CH2]c1ccccc1; 222.2
C-N: [CH2]CO + Fc1cnoc1[N]Cc1ccccc1; 284.5
C-C: [CH2]O + [CH2]N(Cc1ccccc1)c1oncc1F; 334.6
C-H: OCCN([CH]c1ccccc1)c1oncc1F + [H]; 352.1
C-H: O[CH]CN(Cc1ccccc1)c1oncc1F + [H]; 390.4
C-C: [CH2]N(CCO)c1oncc1F + [c]1ccccc1; 394.2
C-H: OC[CH]N(Cc1ccccc1)c1oncc1F + [H]; 394.3
C-O: [OH] + [CH2]CN(Cc1ccccc1)c1oncc1F; 398.7
C-N: OCC[N]Cc1ccccc1 + Fc1[c]onc1; 439.8
O-H: [O]CCN(Cc1ccccc1)c1oncc1F + [H]; 442.1
C-H: OCCN(Cc1c[c]ccc1)c1oncc1F + [H]; 472.0
C-H: OCCN(Cc1[c]cccc1)c1oncc1F + [H]; 472.5
C-H: OCCN(Cc1cc[c]cc1)c1oncc1F + [H]; 472.6
C-H: OCCN(Cc1ccccc1)c1on[c]c1F + [H]; 490.0
C-F: OCCN(Cc1ccccc1)c1[c]cno1 + [F]; 517.6